A molecule relaxed and distorted, calculated positions (bohr). Atoms in the order of the SMILES, hydrogens last

Cc1ncccc1-c1ccc(C#N)cc1:

Relaxed:
atom x y z
C1 -4.408 -0.797 1.983
C2 -2.131 0.387 3.196
N3 -2.438 1.092 5.606
C4 -0.486 2.111 6.830
C5 1.879 2.452 5.752
C6 2.205 1.722 3.259
C7 0.182 0.694 1.923
C8 0.551 -0.060 -0.746
C9 -1.031 0.837 -2.659
C10 -0.629 0.165 -5.159
C11 1.379 -1.431 -5.779
C12 1.798 -2.141 -8.362
N13 2.140 -2.718 -10.445
C14 2.974 -2.341 -3.889
C15 2.559 -1.647 -1.395
H16 -5.517 -1.725 3.440
H17 -5.602 0.640 1.112
H18 -3.892 -2.155 0.530
H19 -0.836 2.661 8.770
H20 3.409 3.266 6.830
H21 4.008 1.972 2.324
H22 -2.572 2.091 -2.187
H23 -1.850 0.874 -6.634
H24 4.519 -3.584 -4.378
H25 3.783 -2.369 0.073

0.0142 hartree higher:
atom x y z
C1 -4.408 -0.797 1.983
C2 -2.131 0.387 3.196
N3 -2.438 1.092 5.606
C4 -0.486 2.111 6.830
C5 1.879 2.452 5.752
C6 2.205 1.722 3.259
C7 0.182 0.694 1.923
C8 0.551 -0.060 -0.746
C9 -1.031 0.837 -2.659
C10 -0.629 0.165 -5.159
C11 1.379 -1.431 -5.779
C12 1.798 -2.141 -8.362
N13 2.140 -2.718 -10.445
C14 2.974 -2.341 -3.889
C15 2.559 -1.647 -1.395
H16 -5.517 -1.725 3.440
H17 -5.602 0.640 1.112
H18 -3.892 -2.155 0.530
H19 -0.836 2.661 8.770
H20 3.409 3.266 6.830
H21 4.008 1.972 2.324
H22 -2.572 2.091 -2.187
H23 -1.702 0.788 -6.456
H24 4.519 -3.584 -4.378
H25 3.783 -2.369 0.073